Geometry and vibrations, calculated (gas phase, Å, at the energy minimum):

NC(=O)c1ncncc1C(F)F, C6H5F2N3O:

Vibrational wavenumbers, cm⁻¹: 32, 81, 108, 162, 198, 257, 312, 337, 350, 382, 452, 521, 550, 586, 622, 638, 689, 726, 789, 844, 879, 964, 1022, 1087, 1105, 1108, 1160, 1169, 1211, 1247, 1320, 1365, 1390, 1416, 1441, 1489, 1592, 1620, 1622, 1770, 3183, 3200, 3215, 3595, 3742
Zero-point energy: 308.3 kJ/mol
Entropy at 298.15 K (vibrations below 60 cm^-1 counted as 60): 417.3 J/(mol K)
Rotational constants (GHz): 1.160, 0.983, 0.568

17
NC(=O)c1ncncc1C(F)F
N -1.692 1.562 -1.583
C -1.426 0.951 -0.415
O -2.131 1.013 0.575
C -0.145 0.148 -0.426
N 0.464 0.034 -1.610
C 1.579 -0.689 -1.651
N 2.151 -1.322 -0.629
C 1.537 -1.196 0.547
C 0.368 -0.457 0.719
C -0.234 -0.312 2.094
F 0.078 0.912 2.589
F 0.333 -1.227 2.928
H -1.084 1.408 -2.367
H -2.543 2.084 -1.668
H 2.067 -0.774 -2.611
H 1.986 -1.704 1.387
H -1.309 -0.433 2.121

NC(=O)c1ncncc1C[C@@H]1CC[C@@H](Cl)C[C@H](Br)NC1, C13H18BrClN4O:

Vibrational wavenumbers, cm⁻¹: 19, 23, 43, 70, 76, 87, 97, 110, 128, 175, 206, 224, 240, 258, 287, 295, 331, 351, 367, 375, 396, 419, 447, 467, 495, 500, 523, 544, 572, 624, 627, 649, 652, 692, 727, 740, 766, 788, 829, 840, 866, 871, 907, 926, 951, 963, 969, 1008, 1035, 1053, 1081, 1095, 1098, 1139, 1148, 1149, 1167, 1184, 1198, 1212, 1218, 1245, 1255, 1267, 1279, 1285, 1298, 1315, 1327, 1352, 1372, 1378, 1387, 1395, 1401, 1409, 1416, 1436, 1445, 1474, 1478, 1481, 1490, 1512, 1517, 1541, 1585, 1612, 1616, 1759, 3016, 3026, 3029, 3056, 3062, 3068, 3080, 3093, 3104, 3122, 3127, 3137, 3144, 3153, 3196, 3582, 3594, 3743
Zero-point energy: 819.2 kJ/mol
Entropy at 298.15 K (vibrations below 60 cm^-1 counted as 60): 598.3 J/(mol K)
Rotational constants (GHz): 0.416, 0.130, 0.116

38
NC(=O)c1ncncc1C[C@@H]1CC[C@@H](Cl)C[C@H](Br)NC1
N 2.134 3.595 1.489
C 1.316 2.527 1.441
O 0.170 2.571 1.027
C 1.955 1.253 1.954
N 3.236 1.385 2.340
C 3.854 0.310 2.802
N 3.323 -0.907 2.937
C 2.057 -1.017 2.556
C 1.287 0.031 2.037
C -0.127 -0.274 1.629
C -0.197 -1.022 0.285
C 0.213 -0.129 -0.891
C -0.879 0.850 -1.334
C -1.445 0.565 -2.715
Cl -0.297 1.194 -3.964
C -1.697 -0.891 -3.094
C -2.508 -1.791 -2.173
Br -4.248 -0.818 -1.714
N -1.870 -2.364 -1.054
C -1.605 -1.602 0.165
H 3.075 3.479 1.819
H 1.792 4.472 1.146
H 4.885 0.429 3.103
H 1.605 -1.997 2.668
H -0.558 -0.915 2.403
H -0.718 0.636 1.579
H 0.502 -1.863 0.326
H 0.505 -0.765 -1.726
H 1.115 0.418 -0.615
H -0.513 1.872 -1.322
H -1.716 0.839 -0.635
H -2.353 1.143 -2.861
H -0.743 -1.399 -3.243
H -2.204 -0.882 -4.058
H -2.898 -2.606 -2.772
H -2.344 -3.220 -0.816
H -2.356 -0.816 0.286
H -1.747 -2.290 0.999

NC(=O)c1ncncc1CCCc1c[nH]cn1, C11H13N5O:

Vibrational wavenumbers, cm⁻¹: 25, 37, 51, 72, 91, 101, 134, 192, 223, 258, 315, 329, 353, 367, 395, 443, 458, 490, 520, 537, 615, 623, 644, 650, 665, 715, 724, 734, 764, 822, 836, 838, 860, 884, 948, 961, 966, 1007, 1017, 1031, 1094, 1096, 1099, 1134, 1145, 1151, 1175, 1194, 1209, 1251, 1264, 1288, 1305, 1324, 1359, 1371, 1381, 1390, 1395, 1436, 1474, 1479, 1487, 1491, 1497, 1529, 1584, 1607, 1611, 1615, 1759, 3040, 3043, 3067, 3086, 3101, 3135, 3174, 3190, 3263, 3277, 3594, 3681, 3744
Zero-point energy: 635.7 kJ/mol
Entropy at 298.15 K (vibrations below 60 cm^-1 counted as 60): 515.0 J/(mol K)
Rotational constants (GHz): 0.989, 0.263, 0.221

30
NC(=O)c1ncncc1CCCc1c[nH]cn1
N -3.879 2.504 -0.556
C -2.581 2.186 -0.373
O -1.775 2.921 0.171
C -2.212 0.824 -0.917
N -3.244 0.108 -1.391
C -2.976 -1.094 -1.881
N -1.776 -1.666 -1.961
C -0.761 -0.940 -1.494
C -0.903 0.340 -0.944
C 0.319 1.058 -0.439
C 0.498 0.935 1.078
C 0.755 -0.492 1.574
C 2.065 -1.062 1.139
C 3.216 -1.181 1.869
N 4.139 -1.751 1.024
C 3.520 -1.956 -0.165
N 2.272 -1.553 -0.137
H -4.214 3.371 -0.185
H -4.496 1.821 -0.959
H -3.816 -1.665 -2.256
H 0.226 -1.385 -1.539
H 0.256 2.112 -0.693
H 1.187 0.627 -0.940
H 1.335 1.568 1.377
H -0.391 1.334 1.566
H -0.047 -1.153 1.239
H 0.725 -0.491 2.664
H 3.450 -0.927 2.887
H 5.086 -1.990 1.249
H 4.019 -2.401 -1.007

NC(=O)c1ncncc1N[C@@H]1Nc2cscc21, C10H9N5OS:

Vibrational wavenumbers, cm⁻¹: 15, 43, 70, 76, 130, 159, 211, 214, 274, 287, 309, 323, 396, 420, 458, 485, 508, 542, 556, 576, 616, 640, 653, 659, 677, 696, 724, 729, 752, 783, 800, 826, 829, 840, 860, 881, 911, 924, 966, 1044, 1097, 1127, 1141, 1159, 1175, 1201, 1214, 1239, 1267, 1311, 1358, 1386, 1416, 1423, 1454, 1482, 1530, 1574, 1587, 1607, 1616, 1633, 1736, 3093, 3202, 3220, 3253, 3260, 3505, 3537, 3592, 3743
Zero-point energy: 502.4 kJ/mol
Entropy at 298.15 K (vibrations below 60 cm^-1 counted as 60): 497.0 J/(mol K)
Rotational constants (GHz): 0.943, 0.246, 0.218

26
NC(=O)c1ncncc1N[C@@H]1Nc2cscc21
N -3.312 -1.772 -2.316
C -2.272 -0.969 -2.038
O -1.944 -0.022 -2.749
C -1.539 -1.322 -0.782
N -2.000 -2.386 -0.111
C -1.371 -2.729 1.001
N -0.300 -2.114 1.513
C 0.164 -1.065 0.852
C -0.432 -0.584 -0.334
N 0.025 0.507 -1.017
C 1.063 1.372 -0.604
N 2.433 0.743 -0.371
C 2.504 1.447 0.873
C 3.188 1.743 2.009
S 2.105 2.610 3.057
C 0.776 2.563 1.949
C 1.177 1.909 0.831
H -3.847 -1.599 -3.145
H -3.519 -2.531 -1.691
H -1.751 -3.584 1.541
H 1.043 -0.587 1.257
H -0.481 0.704 -1.871
H 1.117 2.179 -1.332
H 3.140 0.937 -1.069
H 4.196 1.536 2.325
H -0.162 3.017 2.220